Distorted molecules: calculated positions (Å) and forces (eV/Å, ±0.009); atoms in the order of the SMILES, hydrogens last

CC(=O)OC(=O)C[Si](C)(C)C

Energy above the relaxed shape: 0.52 eV

{"atoms": ["C", "C", "O", "O", "C", "O", "C", "Si", "C", "C", "C", "H", "H", "H", "H", "H", "H", "H", "H", "H", "H", "H", "H", "H", "H"],
 "positions": [[-1.3, -0.79, -3.02], [-1.63, 0.62, -2.66], [-2.49, 1.27, -3.16], [-0.95, 1.19, -1.58], [0.37, 0.91, -1.33], [1.08, 0.33, -2.11], [0.75, 1.38, 0.02], [0.4, 0.16, 1.37], [0.88, 0.79, 2.99], [-1.23, -0.6, 1.26], [1.72, -1.36, 0.95], [-0.47, -0.8, -3.71], [-2.18, -1.22, -3.5], [-1.01, -1.37, -2.15], [0.15, 2.24, 0.3], [1.81, 1.66, 0.0], [0.82, 0.04, 3.78], [0.18, 1.58, 3.22], [1.89, 1.21, 3.02], [-1.95, 0.22, 1.37], [-1.45, -1.09, 0.31], [-1.41, -1.32, 2.06], [2.75, -1.02, 1.05], [1.57, -2.19, 1.63], [1.59, -1.72, -0.07]],
 "forces": [[0.0, 0.01, 0.05], [-0.01, -0.07, -0.05], [-0.01, 0.02, 0.0], [0.0, 0.04, 0.06], [-0.06, -0.17, -0.06], [-0.01, 0.12, 0.08], [-0.26, 0.79, -0.23], [3.35, -3.69, -1.25], [-0.23, 0.79, 0.9], [-1.2, 0.2, 0.08], [-1.18, 1.36, 0.39], [0.01, 0.0, -0.01], [-0.01, 0.0, -0.01], [0.0, 0.01, -0.02], [0.02, 0.35, -0.29], [-0.05, -0.11, 0.16], [-0.07, -0.04, -0.15], [0.05, 0.22, 0.4], [-0.06, -0.03, -0.15], [-0.43, -0.12, 0.0], [0.17, 0.11, 0.02], [0.1, 0.07, 0.03], [-0.01, 0.08, 0.03], [-0.06, 0.03, 0.04], [-0.06, 0.04, -0.03]]}

CC(=O)C[C@@H]1CC[C@H]1C1CC1

Energy above the relaxed shape: 0.64 eV

{"atoms": ["C", "C", "O", "C", "C", "C", "C", "C", "C", "C", "C", "H", "H", "H", "H", "H", "H", "H", "H", "H", "H", "H", "H", "H", "H", "H", "H"],
 "positions": [[-0.63, -2.6, -0.82], [-1.14, -1.9, 0.35], [-2.37, -1.66, 0.56], [-0.16, -1.41, 1.41], [0.81, -0.41, 0.8], [1.77, 0.32, 1.8], [1.61, 1.58, 0.87], [0.32, 0.94, 0.34], [-0.02, 1.11, -1.17], [-0.87, 2.32, -1.51], [-1.4, 0.92, -1.63], [0.09, -3.36, -0.58], [-1.5, -3.11, -1.38], [-0.18, -1.88, -1.47], [-0.72, -0.98, 2.25], [0.37, -2.28, 1.77], [1.42, -0.91, 0.06], [1.29, 0.46, 2.77], [2.75, -0.07, 1.93], [1.48, 2.56, 1.4], [2.37, 1.66, 0.14], [-0.56, 1.19, 0.93], [0.82, 0.87, -1.81], [-1.25, 2.92, -0.81], [-0.61, 2.79, -2.48], [-1.53, 0.49, -2.62], [-2.15, 0.57, -0.93]],
 "forces": [[-2.12, -1.42, -1.4], [-3.7, 1.45, 2.65], [3.24, -0.9, -1.13], [-0.45, 0.2, -0.58], [0.86, -0.58, 1.53], [-1.17, 0.83, -0.65], [-1.15, 0.28, 2.0], [-0.25, -0.04, -2.15], [0.49, 0.67, 2.32], [1.81, -2.04, -4.24], [-0.54, -0.59, -0.62], [0.53, -0.28, 0.25], [1.3, 0.89, 0.78], [0.42, 0.45, -0.61], [0.08, -0.1, -0.43], [0.4, -0.33, 0.19], [0.15, -0.05, -0.48], [0.07, 0.02, -0.25], [0.91, -0.46, 0.1], [0.21, -0.55, -0.39], [0.79, 0.01, -0.83], [-0.25, 0.38, 0.23], [-0.1, 0.04, -0.17], [-1.13, 2.06, 2.71], [-0.34, -0.21, 0.9], [-0.06, 0.23, 0.12], [0.02, 0.03, 0.17]]}

C=C/C=C(\C(=C)C)C(=O)c1ccc(F)cc1

Energy above the relaxed shape: 0.70 eV

{"atoms": ["C", "C", "C", "C", "C", "C", "C", "C", "O", "C", "C", "C", "C", "F", "C", "C", "H", "H", "H", "H", "H", "H", "H", "H", "H", "H", "H", "H", "H"],
 "positions": [[2.71, -0.11, 2.67], [2.11, -0.83, 1.71], [1.22, -0.21, 0.74], [0.62, -0.83, -0.3], [0.85, -2.24, -0.68], [2.08, -2.72, -0.88], [-0.38, -3.1, -0.84], [-0.24, -0.04, -1.23], [-0.33, -0.36, -2.4], [-1.0, 1.15, -0.72], [-1.26, 2.19, -1.62], [-2.0, 3.29, -1.24], [-2.5, 3.33, 0.05], [-3.23, 4.39, 0.43], [-2.35, 2.31, 1.08], [-1.53, 1.22, 0.57], [2.58, 0.96, 2.73], [3.35, -0.58, 3.4], [2.26, -1.89, 1.66], [1.03, 0.84, 0.89], [2.95, -2.08, -0.79], [2.24, -3.75, -1.16], [-0.1, -4.12, -1.08], [-0.97, -3.1, 0.07], [-1.0, -2.71, -1.65], [-0.87, 2.11, -2.63], [-2.2, 4.11, -1.91], [-2.72, 2.37, 1.95], [-1.36, 0.41, 1.26]],
 "forces": [[-0.01, 0.0, -0.01], [-0.02, 0.01, 0.0], [0.02, 0.03, 0.02], [-0.02, 0.01, -0.03], [-0.03, -0.02, 0.0], [0.02, 0.0, -0.01], [-0.01, 0.03, 0.03], [0.01, -0.07, 0.08], [-0.01, 0.03, 0.0], [-0.25, 0.31, 0.17], [0.02, 0.0, -0.03], [0.04, -0.28, 0.26], [-0.39, -1.09, 2.53], [-0.1, 0.36, -0.27], [4.6, -0.71, -10.6], [-1.38, 1.19, 1.81], [0.0, 0.0, 0.0], [0.01, -0.01, 0.01], [0.01, 0.0, 0.0], [-0.01, -0.01, 0.0], [0.0, 0.0, 0.0], [0.0, 0.0, 0.01], [0.01, -0.02, -0.01], [0.01, 0.0, -0.02], [0.0, 0.01, 0.0], [0.0, 0.0, 0.0], [-0.03, 0.02, 0.06], [-2.64, 0.38, 6.1], [0.13, -0.16, -0.11]]}

N#C[C@@H]1CC[C@@H]1c1ccc(N)cc1

Energy above the relaxed shape: 1.98 eV

{"atoms": ["N", "C", "C", "C", "C", "C", "C", "C", "C", "C", "N", "C", "C", "H", "H", "H", "H", "H", "H", "H", "H", "H", "H", "H", "H"],
 "positions": [[0.46, -0.71, -3.18], [0.87, -1.11, -2.14], [1.49, -1.66, -1.06], [1.11, -3.12, -0.78], [-0.07, -2.66, 0.15], [0.77, -1.29, 0.33], [0.06, 0.13, 0.43], [0.62, 1.06, 1.35], [0.07, 2.37, 1.42], [-1.18, 2.64, 0.78], [-1.77, 3.89, 0.93], [-1.67, 1.6, -0.12], [-1.09, 0.36, -0.2], [2.53, -1.43, -0.96], [0.86, -3.6, -1.75], [1.87, -3.59, -0.19], [-1.01, -2.45, -0.53], [-0.34, -3.06, 0.98], [1.49, -1.42, 1.11], [1.65, 0.85, 1.88], [0.45, 3.03, 2.03], [-1.05, 4.59, 1.17], [-2.3, 4.14, 0.09], [-2.53, 1.9, -0.69], [-1.53, -0.31, -0.9]],
 "forces": [[0.64, -0.8, 2.45], [-1.64, 1.97, -5.28], [0.88, -0.6, 4.42], [-1.09, 0.15, -0.57], [0.88, 4.81, -6.92], [-2.42, 0.82, -1.8], [3.99, -2.97, 3.05], [1.31, 0.86, -0.49], [-3.15, -5.06, -2.96], [1.56, -2.02, -1.31], [0.19, 0.35, -0.52], [0.12, 2.71, 2.08], [-1.89, 1.62, -1.41], [0.54, 0.13, -0.61], [0.14, -0.5, 0.95], [0.37, -0.51, -0.14], [1.81, -0.35, 1.44], [-1.54, -3.22, 5.13], [0.53, 0.01, 0.67], [-2.29, 0.32, -1.08], [2.19, 3.65, 3.25], [-0.94, -0.43, -0.37], [0.42, 0.13, 0.73], [-0.46, -0.31, -0.32], [-0.13, -0.77, -0.39]]}